# Bond strengths, calculated (gas phase, 298.15 K, from a machine-learned potential, ±0.5 kcal/mol)

## C=CCC(O)C(O)C=O

bond	radicals formed	bond dissociation enthalpy (kcal/mol)
C-C	vinyl radical ([CH]=C) + [CH2]C(O)C(O)C=O	101.3
C-C	allyl radical ([CH2]C=C) + O=CC(O)[CH]O	72.2
C-O	C=CC[CH]C(O)C=O + hydroxyl radical ([OH])	98.1
C-C	C=CC[CH]O + O=C[CH]O	68.4
C-O	C=CCC(O)[CH]C=O + hydroxyl radical ([OH])	89.1
C-C	C=CCC(O)[CH]O + formyl radical ([CH]=O)	80.7
C-H	[CH]=CCC(O)C(O)C=O + hydrogen atom ([H])	111.7
C-H	C=[C]CC(O)C(O)C=O + hydrogen atom ([H])	107.8
C-H	C=C[CH]C(O)C(O)C=O + hydrogen atom ([H])	88.5
C-H	C=CC[C](O)C(O)C=O + hydrogen atom ([H])	94.1
O-H	C=CCC([O])C(O)C=O + hydrogen atom ([H])	107.8
C-H	C=CCC(O)[C](O)C=O + hydrogen atom ([H])	79.8
O-H	C=CCC(O)C([O])C=O + hydrogen atom ([H])	109.5
C-H	C=CCC(O)C(O)[C]=O + hydrogen atom ([H])	92.2

## c1ccc(-c2cccc(CCC3CC3)c2)cc1

bond	radicals formed	bond dissociation enthalpy (kcal/mol)
C-C	phenyl radical ([c]1ccccc1) + [c]1cccc(CCC2CC2)c1	117.9
C-C	[c]1cccc(-c2ccccc2)c1 + [CH2]CC1CC1	103.2
C-C	[CH2]c1cccc(-c2ccccc2)c1 + [CH2]C1CC1	75.0
C-C	[CH2]Cc1cccc(-c2ccccc2)c1 + [CH]1CC1	99.2
C-H	[c]1ccc(-c2cccc(CCC3CC3)c2)cc1 + hydrogen atom ([H])	112.9
C-H	[c]1cccc(-c2cccc(CCC3CC3)c2)c1 + hydrogen atom ([H])	112.5
C-H	[c]1ccccc1-c1cccc(CCC2CC2)c1 + hydrogen atom ([H])	112.5
C-H	[c]1ccc(CCC2CC2)cc1-c1ccccc1 + hydrogen atom ([H])	112.8
C-H	[c]1cc(CCC2CC2)cc(-c2ccccc2)c1 + hydrogen atom ([H])	112.4
C-H	[c]1ccc(-c2ccccc2)cc1CCC1CC1 + hydrogen atom ([H])	113.0
C-H	[CH](CC1CC1)c1cccc(-c2ccccc2)c1 + hydrogen atom ([H])	88.3
C-H	[CH](Cc1cccc(-c2ccccc2)c1)C1CC1 + hydrogen atom ([H])	97.5
C-H	c1ccc(-c2cccc(CC[C]3CC3)c2)cc1 + hydrogen atom ([H])	106.2
C-H	[CH]1CC1CCc1cccc(-c2ccccc2)c1 + hydrogen atom ([H])	108.4
C-H	[c]1c(CCC2CC2)cccc1-c1ccccc1 + hydrogen atom ([H])	112.3

## CP(CN)c1c[nH]cn1

bond	radicals formed	bond dissociation enthalpy (kcal/mol)
C-P	methyl radical ([CH3]) + NC[P]c1c[nH]cn1	71.1
C-P	C[P]c1c[nH]cn1 + [CH2]N	62.7
C-N	[CH2]P(C)c1c[nH]cn1 + amino radical ([NH2])	81.8
C-P	C[P]CN + [c]1c[nH]cn1	94.0
C-H	[CH2]P(CN)c1c[nH]cn1 + hydrogen atom ([H])	98.1
C-H	CP([CH]N)c1c[nH]cn1 + hydrogen atom ([H])	86.5
N-H	CP(C[NH])c1c[nH]cn1 + hydrogen atom ([H])	97.9
C-H	CP(CN)c1[c][nH]cn1 + hydrogen atom ([H])	120.9
N-H	CP(CN)C1=C[N]C=N1 + hydrogen atom ([H])	92.6
C-H	CP(CN)c1c[nH][c]n1 + hydrogen atom ([H])	116.0

## CC(=O)CS(=O)(=O)NCC1CC1

bond	radicals formed	bond dissociation enthalpy (kcal/mol)
C-C	methyl radical ([CH3]) + O=[C]CS(=O)(=O)NCC1CC1	88.0
C-C	acetyl radical (C[C]=O) + [CH2]S(=O)(=O)NCC1CC1	86.0
C-S	[CH2]C(C)=O + O=[S](=O)NCC1CC1	68.6
N-S	CC(=O)C[S](=O)=O + [NH]CC1CC1	78.4
C-N	CC(=O)CS([NH])(=O)=O + [CH2]C1CC1	90.4
C-C	[CH2]NS(=O)(=O)CC(C)=O + [CH]1CC1	95.8
C-H	[CH2]C(=O)CS(=O)(=O)NCC1CC1 + hydrogen atom ([H])	96.3
C-H	CC(=O)[CH]S(=O)(=O)NCC1CC1 + hydrogen atom ([H])	97.7
N-H	CC(=O)CS(=O)(=O)[N]CC1CC1 + hydrogen atom ([H])	103.9
C-H	CC(=O)CS(=O)(=O)N[CH]C1CC1 + hydrogen atom ([H])	94.3
C-H	CC(=O)CS(=O)(=O)NC[C]1CC1 + hydrogen atom ([H])	107.9
C-H	CC(=O)CS(=O)(=O)NCC1[CH]C1 + hydrogen atom ([H])	109.1

## CC1CC(N)CO1

bond	radicals formed	bond dissociation enthalpy (kcal/mol)
C-C	methyl radical ([CH3]) + NC1C[CH]OC1	85.9
C-N	CC1C[CH]CO1 + amino radical ([NH2])	84.6
C-H	[CH2]C1CC(N)CO1 + hydrogen atom ([H])	102.8
C-H	C[C]1CC(N)CO1 + hydrogen atom ([H])	92.5
C-H	CC1[CH]C(N)CO1 + hydrogen atom ([H])	99.2
C-H	CC1C[C](N)CO1 + hydrogen atom ([H])	92.0
N-H	CC1CC([NH])CO1 + hydrogen atom ([H])	99.8
C-H	CC1CC(N)[CH]O1 + hydrogen atom ([H])	93.3

## CC(C)(C)CNC(=O)CS(C)(=O)=O

bond	radicals formed	bond dissociation enthalpy (kcal/mol)
C-C	methyl radical ([CH3]) + C[C](C)CNC(=O)CS(C)(=O)=O	88.6
C-C	tert-butyl radical (C[C](C)C) + [CH2]NC(=O)CS(C)(=O)=O	82.0
C-N	[CH2]C(C)(C)C + CS(=O)(=O)CC([NH])=O	101.1
C-N	CC(C)(C)C[NH] + CS(=O)(=O)C[C]=O	102.5
C-C	CC(C)(C)CN[C]=O + [CH2]S(C)(=O)=O	92.0
C-S	[CH2]C(=O)NCC(C)(C)C + C[S](=O)=O	70.0
C-S	CC(C)(C)CNC(=O)C[S](=O)=O + methyl radical ([CH3])	73.6
C-H	[CH2]C(C)(C)CNC(=O)CS(C)(=O)=O + hydrogen atom ([H])	102.8
C-H	CC(C)(C)[CH]NC(=O)CS(C)(=O)=O + hydrogen atom ([H])	94.5
N-H	CC(C)(C)C[N]C(=O)CS(C)(=O)=O + hydrogen atom ([H])	109.0
C-H	CC(C)(C)CNC(=O)[CH]S(C)(=O)=O + hydrogen atom ([H])	100.0
C-H	[CH2]S(=O)(=O)CC(=O)NCC(C)(C)C + hydrogen atom ([H])	104.5

## CC(C)(C)[SiH2]CS(C)(=O)=O

bond	radicals formed	bond dissociation enthalpy (kcal/mol)
C-C	methyl radical ([CH3]) + C[C](C)[SiH2]CS(C)(=O)=O	81.4
C-Si	tert-butyl radical (C[C](C)C) + CS(=O)(=O)C[SiH2]	82.7
C-Si	CC(C)(C)[SiH2] + [CH2]S(C)(=O)=O	93.2
C-S	[CH2][SiH2]C(C)(C)C + C[S](=O)=O	71.6
C-S	CC(C)(C)[SiH2]C[S](=O)=O + methyl radical ([CH3])	71.7
C-H	[CH2]C(C)(C)[SiH2]CS(C)(=O)=O + hydrogen atom ([H])	99.1
Si-H	CC(C)(C)[SiH]CS(C)(=O)=O + hydrogen atom ([H])	93.6
C-H	CC(C)(C)[SiH2][CH]S(C)(=O)=O + hydrogen atom ([H])	99.7
C-H	[CH2]S(=O)(=O)C[SiH2]C(C)(C)C + hydrogen atom ([H])	104.6

## Nc1ccc(CS(N)(=O)=O)cc1

bond	radicals formed	bond dissociation enthalpy (kcal/mol)
C-N	amino radical ([NH2]) + NS(=O)(=O)Cc1cc[c]cc1	104.8
C-C	Nc1cc[c]cc1 + [CH2]S(N)(=O)=O	107.5
C-S	[CH2]c1ccc(N)cc1 + N[S](=O)=O	63.3
N-S	Nc1ccc(C[S](=O)=O)cc1 + amino radical ([NH2])	77.3
N-H	[NH]c1ccc(CS(N)(=O)=O)cc1 + hydrogen atom ([H])	91.3
C-H	Nc1[c]cc(CS(N)(=O)=O)cc1 + hydrogen atom ([H])	113.4
C-H	Nc1c[c]c(CS(N)(=O)=O)cc1 + hydrogen atom ([H])	112.9
C-H	Nc1ccc([CH]S(N)(=O)=O)cc1 + hydrogen atom ([H])	90.4
N-H	[NH]S(=O)(=O)Cc1ccc(N)cc1 + hydrogen atom ([H])	106.4